# Bond strengths (computed, isolated molecules, 298.15 K, ±2 kJ/mol)

## CC(=C=O)c1cccs1

{"bond": "C-C", "radicals_formed": "[CH3] (methyl radical) + O=C=[C]c1cccs1", "bond_dissociation_enthalpy_kj_per_mol": 331}
{"bond": "C-H", "radicals_formed": "[CH2]C(=C=O)c1cccs1 + [H] (hydrogen atom)", "bond_dissociation_enthalpy_kj_per_mol": 381}
{"bond": "C-C", "radicals_formed": "C[C]=C=O + [c]1cccs1", "bond_dissociation_enthalpy_kj_per_mol": 456}
{"bond": "C-H", "radicals_formed": "CC(=C=O)c1c[c]cs1 + [H] (hydrogen atom)", "bond_dissociation_enthalpy_kj_per_mol": 482}
{"bond": "C-H", "radicals_formed": "CC(=C=O)c1[c]ccs1 + [H] (hydrogen atom)", "bond_dissociation_enthalpy_kj_per_mol": 484}
{"bond": "C-H", "radicals_formed": "CC(=C=O)c1cc[c]s1 + [H] (hydrogen atom)", "bond_dissociation_enthalpy_kj_per_mol": 494}

## CC(=O)C(=C=O)CC(C)(C)C

{"bond": "C-C", "radicals_formed": "[CH2]C(=C=O)C(C)=O + C[C](C)C (tert-butyl radical)", "bond_dissociation_enthalpy_kj_per_mol": 334}
{"bond": "C-C", "radicals_formed": "[CH3] (methyl radical) + CC(C)(C)CC([C]=O)=C=O", "bond_dissociation_enthalpy_kj_per_mol": 355}
{"bond": "C-C", "radicals_formed": "C[C](C)CC(=C=O)C(C)=O + [CH3] (methyl radical)", "bond_dissociation_enthalpy_kj_per_mol": 366}
{"bond": "C-C", "radicals_formed": "C[C]=O (acetyl radical) + CC(C)(C)C[C]=C=O", "bond_dissociation_enthalpy_kj_per_mol": 377}
{"bond": "C-H", "radicals_formed": "CC(=O)C(=C=O)[CH]C(C)(C)C + [H] (hydrogen atom)", "bond_dissociation_enthalpy_kj_per_mol": 394}
{"bond": "C-H", "radicals_formed": "[CH2]C(=O)C(=C=O)CC(C)(C)C + [H] (hydrogen atom)", "bond_dissociation_enthalpy_kj_per_mol": 407}
{"bond": "C-C", "radicals_formed": "CC(=O)[C]=C=O + [CH2]C(C)(C)C", "bond_dissociation_enthalpy_kj_per_mol": 409}
{"bond": "C-H", "radicals_formed": "[CH2]C(C)(C)CC(=C=O)C(C)=O + [H] (hydrogen atom)", "bond_dissociation_enthalpy_kj_per_mol": 427}